Conformers (computed, gas phase, atoms numbered as in the SMILES, hydrogens last, from a machine-learned potential, ±0.4 kJ/mol)

**C=C[C@@H](Br)CCc1ccc(Cl)cc1**

conformer  shape                                                                     relative energy (kJ/mol)
1          C1-C2-C3-Br4 117°; C2-C3-C5-C6 177°; C3-C5-C6-C7 -58°; C5-C6-C7-C8 -75°   0.0
2          C1-C2-C3-Br4 113°; C2-C3-C5-C6 64°; C3-C5-C6-C7 61°; C5-C6-C7-C8 67°      2.2
3          C1-C2-C3-Br4 -122°; C2-C3-C5-C6 176°; C3-C5-C6-C7 -58°; C5-C6-C7-C8 105°  3.1
4          C1-C2-C3-Br4 116°; C2-C3-C5-C6 175°; C3-C5-C6-C7 -178°; C5-C6-C7-C8 87°   4.7
5          C1-C2-C3-Br4 117°; C2-C3-C5-C6 65°; C3-C5-C6-C7 178°; C5-C6-C7-C8 88°     5.6

**C=CC[C@@H](Br)CCC(=O)OC**

conformer  shape                                                                                     relative energy (kJ/mol)
1          C1-C2-C3-C4 124°; C2-C3-C4-Br5 172°; C3-C4-C6-C7 173°; C4-C6-C7-C8 -68°; C6-C7-C8-O9 -3°  0.0
2          C1-C2-C3-C4 -125°; C2-C3-C4-Br5 64°; C3-C4-C6-C7 175°; C4-C6-C7-C8 -67°; C6-C7-C8-O9 -6°  1.3
3          C1-C2-C3-C4 115°; C2-C3-C4-Br5 64°; C3-C4-C6-C7 175°; C4-C6-C7-C8 -175°; C6-C7-C8-O9 -4°  4.2
4          C1-C2-C3-C4 117°; C2-C3-C4-Br5 65°; C3-C4-C6-C7 -56°; C4-C6-C7-C8 84°; C6-C7-C8-O9 21°    5.6
5          C1-C2-C3-C4 -122°; C2-C3-C4-Br5 -70°; C3-C4-C6-C7 61°; C4-C6-C7-C8 175°; C6-C7-C8-O9 1°   7.8

**C=CC[C@@H](Br)CCC(C)(C)C**

conformer  shape                                                                                         relative energy (kJ/mol)
1          C1-C2-C3-C4 -120°; C2-C3-C4-Br5 -70°; C3-C4-C6-C7 63°; C4-C6-C7-C8 177°; C6-C7-C8-C9 62°      0.0
2          C1-C2-C3-C4 119°; C2-C3-C4-Br5 170°; C3-C4-C6-C7 170°; C4-C6-C7-C8 -179°; C6-C7-C8-C9 -62°    0.1
3          C1-C2-C3-C4 115°; C2-C3-C4-Br5 64°; C3-C4-C6-C7 172°; C4-C6-C7-C8 -178°; C6-C7-C8-C9 59°      0.3
4          C1-C2-C3-C4 -109°; C2-C3-C4-Br5 172°; C3-C4-C6-C7 173°; C4-C6-C7-C8 -180°; C6-C7-C8-C9 59°    2.0
5          C1-C2-C3-C4 -111°; C2-C3-C4-Br5 178°; C3-C4-C6-C7 -53°; C4-C6-C7-C8 -174°; C6-C7-C8-C9 -177°  2.2

**C=CC[C@@H](Br)CC[C@@H]1CO1**

conformer  shape                                                                                        relative energy (kJ/mol)
1          C1-C2-C3-C4 -117°; C2-C3-C4-Br5 -67°; C3-C4-C6-C7 172°; C4-C6-C7-C8 -177°; C6-C7-C8-C9 142°  0.0
2          C1-C2-C3-C4 119°; C2-C3-C4-Br5 170°; C3-C4-C6-C7 175°; C4-C6-C7-C8 -176°; C6-C7-C8-C9 143°   0.2
3          C1-C2-C3-C4 -122°; C2-C3-C4-Br5 65°; C3-C4-C6-C7 175°; C4-C6-C7-C8 -175°; C6-C7-C8-C9 141°   1.2
4          C1-C2-C3-C4 -110°; C2-C3-C4-Br5 171°; C3-C4-C6-C7 175°; C4-C6-C7-C8 -178°; C6-C7-C8-C9 142°  1.5
5          C1-C2-C3-C4 -107°; C2-C3-C4-Br5 173°; C3-C4-C6-C7 174°; C4-C6-C7-C8 -68°; C6-C7-C8-C9 147°   2.8

**C=CC[C@@H](Br)CCOC**

conformer  shape                                                                                       relative energy (kJ/mol)
1          C1-C2-C3-C4 -119°; C2-C3-C4-Br5 -67°; C3-C4-C6-C7 172°; C4-C6-C7-O8 -59°; C6-C7-O8-C9 176°  0.0
2          C1-C2-C3-C4 121°; C2-C3-C4-Br5 170°; C3-C4-C6-C7 173°; C4-C6-C7-O8 -59°; C6-C7-O8-C9 177°   0.3
3          C1-C2-C3-C4 114°; C2-C3-C4-Br5 62°; C3-C4-C6-C7 172°; C4-C6-C7-O8 -60°; C6-C7-O8-C9 177°    0.5
4          C1-C2-C3-C4 -108°; C2-C3-C4-Br5 176°; C3-C4-C6-C7 -56°; C4-C6-C7-O8 77°; C6-C7-O8-C9 -178°  4.4
5          C1-C2-C3-C4 115°; C2-C3-C4-Br5 62°; C3-C4-C6-C7 62°; C4-C6-C7-O8 53°; C6-C7-O8-C9 180°      4.9

**C=CC[C@@H](Br)CCSC**

conformer  shape                                                                                       relative energy (kJ/mol)
1          C1-C2-C3-C4 115°; C2-C3-C4-Br5 63°; C3-C4-C6-C7 174°; C4-C6-C7-S8 -61°; C6-C7-S8-C9 -70°    0.0
2          C1-C2-C3-C4 121°; C2-C3-C4-Br5 171°; C3-C4-C6-C7 174°; C4-C6-C7-S8 -62°; C6-C7-S8-C9 101°   1.2
3          C1-C2-C3-C4 -108°; C2-C3-C4-Br5 172°; C3-C4-C6-C7 173°; C4-C6-C7-S8 -61°; C6-C7-S8-C9 -66°  1.2
4          C1-C2-C3-C4 -119°; C2-C3-C4-Br5 -67°; C3-C4-C6-C7 173°; C4-C6-C7-S8 -64°; C6-C7-S8-C9 173°  1.4
5          C1-C2-C3-C4 -121°; C2-C3-C4-Br5 -70°; C3-C4-C6-C7 61°; C4-C6-C7-S8 174°; C6-C7-S8-C9 71°    3.1